## Computed vibrations (gas phase, harmonic)

### C#Cc1c(CN)cnnc1CC=C, C10H11N3

Frequencies (harmonic, cm-1): 47, 53, 75, 94, 132, 147, 166, 239, 269, 297, 317, 369, 400, 416, 488, 515, 575, 590, 597, 648, 655, 665, 729, 817, 844, 888, 893, 916, 938, 942, 953, 1008, 1024, 1076, 1105, 1110, 1175, 1190, 1231, 1256, 1296, 1316, 1327, 1375, 1384, 1399, 1453, 1462, 1478, 1494, 1587, 1596, 1665, 1691, 2163, 3059, 3060, 3108, 3116, 3144, 3161, 3177, 3239, 3456, 3500, 3587
Zero-point energy: 503 kJ/mol
Entropy at 298.15 K (vibrations below 60 cm^-1 counted as 60): 469.6 J/(mol K)
Rotational constants (GHz): 1.074, 0.697, 0.479

### C#Cc1c(CO)cc(C)cc1Cc1cnn[nH]1, C13H13N3O

Frequencies (harmonic, cm-1): 10, 40, 46, 54, 82, 101, 134, 167, 188, 209, 224, 231, 248, 290, 324, 384, 408, 438, 454, 510, 572, 580, 596, 615, 625, 652, 668, 682, 722, 736, 738, 798, 842, 884, 917, 927, 964, 992, 993, 1034, 1042, 1064, 1068, 1086, 1108, 1130, 1153, 1179, 1210, 1233, 1240, 1274, 1283, 1303, 1309, 1337, 1362, 1389, 1418, 1450, 1460, 1463, 1486, 1494, 1505, 1506, 1512, 1616, 1620, 1659, 2148, 3005, 3040, 3042, 3055, 3110, 3112, 3132, 3167, 3209, 3273, 3452, 3617, 3866
Zero-point energy: 624 kJ/mol
Entropy at 298.15 K (vibrations below 60 cm^-1 counted as 60): 538.3 J/(mol K)
Rotational constants (GHz): 0.718, 0.319, 0.249

### C#Cc1c(C[N+](=O)[O-])nsc1C#N, C7H3N3O2S

Frequencies (harmonic, cm-1): 22, 50, 62, 96, 117, 152, 173, 292, 305, 365, 384, 441, 466, 474, 516, 565, 578, 627, 649, 675, 686, 688, 789, 842, 919, 930, 993, 1071, 1224, 1256, 1334, 1394, 1421, 1456, 1476, 1563, 1625, 2177, 2281, 3108, 3176, 3456
Zero-point energy: 244 kJ/mol
Entropy at 298.15 K (vibrations below 60 cm^-1 counted as 60): 459.7 J/(mol K)
Rotational constants (GHz): 1.231, 0.524, 0.404

### C#Cc1c(Cl)c(C#N)c(Br)c(C(C)C)c1B(O)O, C12H10BBrClNO2

Frequencies (harmonic, cm-1): 41, 50, 73, 78, 90, 106, 119, 128, 141, 173, 187, 203, 211, 240, 248, 279, 283, 288, 307, 348, 381, 421, 438, 447, 478, 503, 512, 515, 531, 550, 629, 638, 664, 672, 674, 715, 718, 770, 787, 884, 935, 972, 976, 985, 1016, 1031, 1114, 1145, 1146, 1200, 1249, 1314, 1330, 1343, 1372, 1400, 1411, 1417, 1432, 1448, 1490, 1501, 1511, 1529, 1552, 1589, 2169, 2284, 3032, 3044, 3075, 3107, 3116, 3122, 3134, 3459, 3846, 3885
Zero-point energy: 516 kJ/mol
Entropy at 298.15 K (vibrations below 60 cm^-1 counted as 60): 590.2 J/(mol K)
Rotational constants (GHz): 0.361, 0.289, 0.170

### C#Cc1c(Cl)c(O)cc2ccncc12, C11H6ClNO

Frequencies (harmonic, cm-1): 78, 108, 124, 128, 226, 247, 308, 313, 349, 368, 403, 443, 451, 460, 502, 560, 606, 614, 636, 640, 665, 691, 710, 788, 825, 855, 886, 903, 954, 994, 1030, 1051, 1107, 1172, 1205, 1264, 1278, 1307, 1377, 1406, 1427, 1458, 1474, 1530, 1606, 1639, 1662, 2166, 3173, 3183, 3200, 3203, 3460, 3766
Zero-point energy: 365 kJ/mol
Entropy at 298.15 K (vibrations below 60 cm^-1 counted as 60): 436.2 J/(mol K)
Rotational constants (GHz): 1.028, 0.523, 0.347

### C#Cc1c(Cl)cc(/C(=N/c2cnc(O)c(C)c2)NO)c(C#N)c1Br, C16H10BrClN4O2

Frequencies (harmonic, cm-1): 20, 24, 33, 58, 63, 79, 98, 120, 127, 134, 142, 149, 156, 184, 191, 206, 222, 239, 267, 278, 300, 331, 352, 364, 396, 420, 433, 449, 473, 476, 491, 502, 526, 540, 555, 578, 596, 623, 639, 653, 664, 668, 683, 718, 741, 766, 772, 778, 793, 818, 822, 916, 932, 939, 984, 1001, 1023, 1068, 1090, 1142, 1152, 1203, 1214, 1244, 1262, 1281, 1304, 1324, 1350, 1354, 1407, 1423, 1437, 1450, 1461, 1480, 1486, 1488, 1518, 1561, 1619, 1643, 1651, 1679, 2174, 2277, 3046, 3113, 3135, 3174, 3190, 3231, 3459, 3525, 3755, 3789
Zero-point energy: 608 kJ/mol
Entropy at 298.15 K (vibrations below 60 cm^-1 counted as 60): 667.3 J/(mol K)
Rotational constants (GHz): 0.356, 0.086, 0.073